# Conformers, computed (gas phase, atoms numbered as in the SMILES, hydrogens last, ±0.4 kJ/mol)

## CCC(=O)Nc1cccc(C(N)=O)c1

| conformer | shape | relative energy (kJ/mol) |
| --- | --- | --- |
| 1 | C1-C2-C3-O4 19°; C2-C3-N5-C6 -175°; C3-N5-C6-C7 168°; C9-C10-C11-N12 -164°; C10-C11-N12-H24 173° | 0.0 |
| 2 | C1-C2-C3-O4 0°; C2-C3-N5-C6 180°; C3-N5-C6-C7 -1°; C9-C10-C11-N12 18°; C10-C11-N12-H24 172° | 0.3 |
| 3 | C1-C2-C3-O4 20°; C2-C3-N5-C6 -176°; C3-N5-C6-C7 0°; C9-C10-C11-N12 18°; C10-C11-N12-H24 20° | 0.4 |

## C[S@@](=O)/C=C/C=C\c1ccncc1

| conformer | shape | relative energy (kJ/mol) |
| --- | --- | --- |
| 1 | C1-S2-C4-C5 -120°; C4-C5-C6-C7 -174°; C6-C7-C8-C9 38° | 0.0 |
| 2 | C1-S2-C4-C5 -116°; C4-C5-C6-C7 177°; C6-C7-C8-C9 144° | 0.2 |
| 3 | C1-S2-C4-C5 120°; C4-C5-C6-C7 -177°; C6-C7-C8-C9 41° | 7.1 |

## C[Si](C)(C)CC(=O)/C=C/B(O)O

| conformer | shape | relative energy (kJ/mol) |
| --- | --- | --- |
| 1 | C1-Si2-C5-C6 180°; Si2-C5-C6-O7 89°; C5-C6-C8-C9 179°; C8-C9-B10-O11 180°; C9-B10-O11-H26 0° | 0.0 |
| 2 | C1-Si2-C5-C6 58°; Si2-C5-C6-O7 82°; C5-C6-C8-C9 2°; C8-C9-B10-O11 -173°; C9-B10-O11-H26 -180° | 0.4 |
| 3 | C1-Si2-C5-C6 177°; Si2-C5-C6-O7 82°; C5-C6-C8-C9 1°; C8-C9-B10-O11 -176°; C9-B10-O11-H26 0° | 2.8 |